**Dissociation curves, calculated (gas phase, molecules kept rigid in the shapes that they have in contact, zero with the same shapes far apart, machine-learned potential, ±0.004 eV)**

C/N=C/S and CF, S···C:

distance (Å): energy (eV)
- 3.57: -0.077
- 3.77: -0.126
- 3.97: -0.137
- 4.17: -0.130
- 4.37: -0.116
- 4.67: -0.093
- 4.97: -0.072
- 5.47: -0.046
- 5.97: -0.030
- 6.97: -0.014
- 7.97: -0.008
- 9.97: -0.003

COCCSC and O=c1cc[nH]c(=O)[nH]1, O···H:

- 1.41: -0.144
- 1.61: -0.417
- 1.81: -0.476
- 2.01: -0.446
- 2.21: -0.384
- 2.51: -0.286
- 2.81: -0.206
- 3.31: -0.118
- 3.81: -0.069
- 4.81: -0.027
- 5.81: -0.011
- 7.81: -0.003

O and C=C, H···C:

- 2.11: -0.046
- 2.31: -0.098
- 2.51: -0.111
- 2.71: -0.104
- 2.91: -0.091
- 3.21: -0.069
- 3.51: -0.050
- 4.01: -0.030
- 4.51: -0.018
- 5.51: -0.007
- 6.51: -0.004
- 8.51: -0.001